Calculated forces (±0.2 kcal/mol/Å), one bond to hydrogen stretched or pressed. Atoms in the order of the SMILES, hydrogens last

molecule                    bond    relaxed length (Å)  length (Å)  force on H, away from its neighbour (kcal/mol/Å)  energy above the relaxed shape (kcal/mol)
Br[C@@H](CC1CCC1)[C@H]1CO1  C9–H22  1.081               1.406       -106.9                                            23.6
NC[C@H]1CC[C@H](O)CC1       C9–H23  1.096               1.314       -86.4                                             11.6